**Reaction thermochemistry, calculated (gas phase, 298.15 K, ±0.02 eV)**

reaction	ΔH (eV)	ΔG (eV)	log10 K
OCC1CS1 + chlorine, ClCl → OC(Cl)C1CS1 + hydrogen chloride, Cl	-1.458	-1.431	24.2
OCC1CS1 + methane, C → CC1CS1 + methanol, CO	0.306	0.203	-3.4
OCC1CS1 + hydrogen peroxide, OO → O=S1CC1CO + water, O	-2.188	-2.122	35.9
OCC1CS1 + chlorine, ClCl → OCC1SC1Cl + hydrogen chloride, Cl	-1.164	-1.150	19.4
OCC1CS1 → C=C1CS1 + water, O	0.752	0.254	-4.3
OCC1CS1 → O=CC1CS1 + hydrogen, [H][H]	0.789	0.394	-6.7